# Computed isomers (isolated molecules, 298.15 K, from a machine-learned potential, ±1 kJ/mol)

## C9H15NO2

isomer	ΔH relative to the lowest isomer listed (kJ/mol)
CC(=O)N[C@H]1CC[C@@H]([C@H]2CO2)C1	1.1
CC(=O)N[C@H]1CC[C@H]([C@@H]2CO2)C1	12.8
CC(=O)N[C@H]1CC[C@H]([C@H]2CO2)C1	12.6
CC(=O)N[C@H]1CC[C@@H]([C@@H]2CO2)C1	0.0

## C7H12F3NO

isomer	ΔH relative to the lowest isomer listed (kJ/mol)
COC/C=C/N(C)CC(F)(F)F	0.0
COC/C=C\N(C)CC(F)(F)F	17.6

## C6H6N2O

isomer	ΔH relative to the lowest isomer listed (kJ/mol)
C#C/C(CCC#N)=N\O	348.3
N#C/C=C(\O)CCC#N	79.4
c1cc2c(nn1)OCC2	139.9
N#CCCC(=O)CC#N	65.4
Nc1cccc(C=O)n1	0.0
C#Cc1cc(OC)n[nH]1	262.3
C#CCNC(=O)CC#N	173.8
C#Cc1nc(CC)no1	276.9
C=C/C=N/C(=O)CC#N	125.9
C#Cc1nc(OC)c[nH]1	222.4
CC(=O)NC1=C[C@H]1C#N	219.8
C#CNC(=O)NC#CC	316.3

## C13H16N4O2S

isomer	ΔH relative to the lowest isomer listed (kJ/mol)
C#C[C@H]1CC[C@H]2CC[C@H]2[C@H]1NS(=O)(=O)c1nccnn1	0.0
C#C[C@H]1CC[C@H]2CC[C@H]2[C@@H]1NS(=O)(=O)c1nccnn1	4.0
C#C[C@H]1CC[C@@H]2CC[C@H]2[C@@H]1NS(=O)(=O)c1nccnn1	19.0
C#C[C@H]1CC[C@@H]2CC[C@H]2[C@H]1NS(=O)(=O)c1nccnn1	24.1

## C9H16OS

isomer	ΔH relative to the lowest isomer listed (kJ/mol)
CO[C@H]1C[C@H]2CC[C@@H](SC)[C@@H]21	79.8
CO[C@H]1C[C@H]2CC[C@H](SC)[C@H]21	0.0
CO[C@H]1C[C@H]2CC[C@@H](SC)[C@H]21	12.2
CO[C@H]1C[C@H]2CC[C@H](SC)[C@@H]21	78.9

## C10H12F2O3

isomer	ΔH relative to the lowest isomer listed (kJ/mol)
C#C[C@H]1CCC[C@@H](C(F)(F)C(=O)OC)O1	2.3
C#C[C@H]1CCC[C@H](C(F)(F)C(=O)OC)O1	0.0